Computed bond lengths and angles (isolated molecules, atoms numbered as in the SMILES, hydrogens last)

Cc1cnc(N(C)C)nn1:

bond: length (Å)
C1-C2: 1.496
C2:C3: 1.400
C3:N4: 1.315
N4:C5: 1.352
C5-N6: 1.360
N6-C7: 1.451
N6-C8: 1.449
C5:N9: 1.344
N9:N10: 1.327
N10:C2: 1.328

angle: value (degrees)
C1-C2-C3: 122.7
C1-C2-N10: 118.0
C3-C2-N10: 119.4
C2-C3-N4: 122.4
C3-N4-C5: 114.7
N4-C5-N6: 117.8
N4-C5-N9: 125.1
N6-C5-N9: 117.1
C5-N6-C7: 118.7
C5-N6-C8: 119.5
C7-N6-C8: 116.7
C5-N9-N10: 118.4
N9-N10-C2: 119.9

Cc1cnc(N)cc1CCO:

bond: length (Å)
C1-C2: 1.503
C2:C3: 1.389
C3:N4: 1.336
N4:C5: 1.331
C5-N6: 1.384
C5:C7: 1.399
C7:C8: 1.386
C8-C9: 1.504
C9-C10: 1.527
C10-O11: 1.416
C8:C2: 1.406

angle: value (degrees)
C1-C2-C3: 120.3
C1-C2-C8: 123.0
C3-C2-C8: 116.7
C2-C3-N4: 125.5
C3-N4-C5: 117.2
N4-C5-N6: 116.4
N4-C5-C7: 122.4
N6-C5-C7: 121.1
C5-C7-C8: 119.7
C7-C8-C9: 119.4
C7-C8-C2: 118.5
C9-C8-C2: 122.0
C8-C9-C10: 111.2
C9-C10-O11: 112.7

Cc1cnc(/N=C/[C@@H]2CC[C@@H]3NCCC[C@H]23)cc1C(F)F:

bond: length (Å)
C1-C2: 1.501
C2:C3: 1.391
C3:N4: 1.337
N4:C5: 1.329
C5-N6: 1.410
N6=C7: 1.275
C7-C8: 1.490
C8-C9: 1.537
C9-C10: 1.542
C10-C11: 1.538
C11-N12: 1.458
N12-C13: 1.461
C13-C14: 1.525
C14-C15: 1.524
C15-C16: 1.528
C5:C17: 1.397
C17:C18: 1.382
C18-C19: 1.498
C19-F20: 1.360
C19-F21: 1.361
C18:C2: 1.402
C16-C8: 1.541
C16-C11: 1.539

angle: value (degrees)
C1-C2-C3: 120.3
C1-C2-C18: 123.7
C3-C2-C18: 116.0
C2-C3-N4: 125.3
C3-N4-C5: 117.6
N4-C5-N6: 120.2
N4-C5-C17: 122.3
N6-C5-C17: 117.5
C5-N6-C7: 117.0
N6-C7-C8: 122.8
C7-C8-C9: 116.3
C7-C8-C16: 112.5
C9-C8-C16: 104.5
C8-C9-C10: 105.7